Reaction energies, calculated (gas phase, 298.15 K, ±4 kJ/mol):

reaction                                                                                        heat of reaction (kJ/mol)
COc1ccc([N+](=O)[O-])c(C(=O)NCN)c1 + O -> COc1cccc(C(=O)NCN)c1 + O[N+](=O)[O-]                  109
COc1cc(C(=O)NCN)cc([N+](=O)[O-])c1 + O -> COc1cccc(C(=O)NCN)c1 + O[N+](=O)[O-]                  124
COc1ccc([N+](=O)[O-])c(C(=O)NCNC(C)=O)c1 + O -> COc1cccc(C(=O)NCNC(C)=O)c1 + O[N+](=O)[O-]      112
CC(=O)OCN + COc1cccc(C(=O)O)c1 -> COc1cccc(C(=O)NCOC(C)=O)c1 + O                                -19
CC + COc1cccc(C(=O)NCOC=O)c1 -> COc1cccc(C(=O)NCOC(C)=O)c1 + C                                  -47
CS(=O)(=O)CNC(=O)c1cccc(OCCl)c1 + Cl -> COc1cccc(C(=O)NCS(C)(=O)=O)c1 + ClCl                    121
COc1cccc(C)c1 + CS(=O)(=O)CNC=O -> COc1cccc(C(=O)NCS(C)(=O)=O)c1 + C                            -42
COc1cc(C(=O)NCc2ccccc2)ccc1[N+](=O)[O-] + O -> COc1cccc(C(=O)NCc2ccccc2)c1 + O[N+](=O)[O-]      101
CNC(=O)c1cccc(OC)c1 + Cc1ccccc1 -> COc1cccc(C(=O)NCc2ccccc2)c1 + C                              -17
NC(=O)c1cccc(C(=O)NCS(=O)(=O)CCl)c1 + Cl -> CS(=O)(=O)CNC(=O)c1cccc(C(N)=O)c1 + ClCl            92
Cc1cccc(C(=O)NCS(C)(=O)=O)c1 + NC=O -> CS(=O)(=O)CNC(=O)c1cccc(C(N)=O)c1 + C                    -32
CS(=O)(=O)CNC(=O)c1cccc(CN)c1Cl + Cl -> CS(=O)(=O)CNC(=O)c1cccc(CN)c1 + ClCl                    111
CS(=O)(=O)CNC(=O)c1cc(CN)ccc1[N+](=O)[O-] + O -> CS(=O)(=O)CNC(=O)c1cccc(CN)c1 + O[N+](=O)[O-]  103
CS(=O)(=O)CN + O=C(O)c1cccc(F)c1 -> CS(=O)(=O)CNC(=O)c1cccc(F)c1 + O                            -20
CS(=O)(=O)CNC(=O)c1cccc(F)c1[N+](=O)[O-] + O -> CS(=O)(=O)CNC(=O)c1cccc(F)c1 + O[N+](=O)[O-]    84